Computed positions (Å) and forces (eV/Å, ±0.009), distorted molecules. Atoms in the order of the SMILES, hydrogens last

# O=C(CBr)C(=O)COC(F)(F)F

Energy above the relaxed shape: 7.137 eV

16
positions, forces
O -1.105 1.310 -1.538 3.122 1.784 -1.197
C 0.080 1.509 -1.104 -10.777 -6.624 4.175
C 0.932 2.548 -1.188 6.187 -1.359 4.612
Br 0.630 3.833 0.197 0.195 -0.136 0.447
C 0.205 0.474 0.129 -3.866 4.798 -6.710
O 1.279 0.370 0.374 11.652 -2.504 4.822
C -0.864 -0.293 0.512 1.455 -11.163 -4.628
O -0.445 -1.538 1.500 -1.030 8.154 -0.118
C -0.174 -2.534 0.907 1.364 -13.900 -1.123
F 0.357 -3.444 2.031 -0.770 2.012 -2.527
F 0.628 -2.890 -0.165 0.388 3.180 1.470
F -1.258 -3.448 0.419 0.212 2.675 1.418
H 1.946 2.034 -1.189 -0.711 1.619 -0.112
H 0.570 2.954 -1.941 -1.573 4.519 -7.474
H -1.534 0.077 1.001 -7.427 4.499 5.592
H -1.425 -1.009 -0.305 1.579 2.444 1.354

Bond to hydrogen, length, relaxed length, force on H away from its neighbour:
C3–H13 1.137 1.083 -1.366
C3–H14 0.929 1.083 8.647
C7–H15 0.908 1.088 10.322
C7–H16 1.223 1.089 -3.061

# C=CCC(=O)COC

Energy above the relaxed shape: 0.369 eV

18
positions, forces
C 1.571 0.365 3.046 1.111 2.090 2.042
C 1.365 0.941 1.874 0.559 1.751 0.421
C 0.767 0.240 0.753 1.891 -1.554 -1.604
C -0.326 0.974 0.109 -1.387 -2.019 -1.963
O -0.772 2.022 0.432 -0.276 2.184 1.029
C -1.039 0.307 -1.101 0.733 -0.474 0.427
O -0.480 -0.968 -1.360 -0.239 -0.026 -0.715
C -1.122 -1.582 -2.489 -0.572 0.459 1.179
H 1.995 0.975 3.926 -0.632 -1.108 -1.548
H 1.335 -0.644 3.251 -0.273 -0.899 0.066
H 1.618 2.021 1.709 -0.257 -1.151 0.301
H 0.505 -0.800 1.033 -0.231 0.584 -0.328
H 1.546 0.084 -0.095 -1.079 0.209 1.152
H -2.099 0.208 -0.830 0.096 0.170 -0.129
H -0.926 0.960 -1.977 -0.143 0.013 0.177
H -2.192 -1.720 -2.242 0.402 -0.116 -0.244
H -0.645 -2.531 -2.653 0.135 -0.308 -0.053
H -1.058 -0.962 -3.375 0.162 0.197 -0.209

Bond to hydrogen, length, relaxed length, force on H away from its neighbour:
C1–H9 1.152 1.080 -2.002
C1–H10 1.056 1.082 0.933
C2–H11 1.121 1.083 -1.211
C3–H12 1.108 1.091 -0.576
C3–H13 1.162 1.094 -1.592
C6–H14 1.099 1.097 -0.140
C6–H15 1.098 1.097 -0.148
C8–H16 1.107 1.093 -0.429
C8–H17 1.075 1.085 0.340
C8–H18 1.083 1.094 0.293

# COC(=O)NC(=O)NS(C)(=O)=O

Energy above the relaxed shape: 0.962 eV

20
positions, forces
C -1.811 -0.778 3.600 -0.002 -0.003 0.000
O -1.974 -0.943 2.182 0.013 0.013 -0.009
C -0.946 -0.501 1.458 -0.013 -0.024 0.050
O 0.054 0.004 1.914 0.007 0.008 -0.015
N -1.205 -0.707 0.125 0.016 -0.002 -0.021
C -0.387 -0.419 -0.970 -0.076 -0.024 -0.053
O -0.763 -0.672 -2.089 -0.003 0.023 0.030
N 0.804 0.181 -0.661 0.085 0.186 -0.117
S 2.055 0.342 -1.753 0.499 -1.490 0.113
C 1.430 1.263 -3.035 -0.926 6.180 4.134
O 3.069 0.992 -0.993 -0.252 0.169 -0.213
O 2.296 -0.905 -2.387 0.336 -0.694 0.405
H -0.948 -1.339 3.944 0.004 -0.002 -0.003
H -2.722 -1.167 4.036 0.002 0.002 -0.003
H -1.682 0.272 3.842 -0.004 0.002 -0.004
H -2.083 -1.133 -0.121 0.010 -0.001 -0.004
H 1.025 0.352 0.317 -0.004 0.041 -0.023
H 1.183 2.401 -2.452 0.617 -2.962 -1.562
H 0.491 1.000 -3.350 -1.841 -1.311 -1.068
H 2.152 1.566 -3.705 1.530 -0.110 -1.638

Bond to hydrogen, length, relaxed length, force on H away from its neighbour:
C1–H13 1.085 1.085 0.003
C1–H14 1.082 1.082 -0.004
C1–H15 1.085 1.085 0.001
N5–H16 1.006 1.006 -0.007
N8–H17 1.017 1.017 -0.016
C10–H18 1.302 1.085 -3.405
C10–H19 1.025 1.087 2.352
C10–H20 1.031 1.088 2.105